Proton affinities, computed (isolated molecules, 298.15 K, ±2 kJ/mol)

CS(=O)(=O)c1ccnc(F)n1:

ion formed: atom, proton affinity (kJ/mol)
CS(=O)(=O)c1ccnc(F)[nH+]1: N, 827
CS(=O)(=O)c1cc[nH+]c(F)n1: N, 824
CS(=O)(=[OH+])c1ccnc(F)n1: O, 787

COc1nccc(CC#N)n1:

COc1nc(CC#N)cc[nH+]1: N, 903
COc1nccc(CC#N)[nH+]1: N, 899
COc1nccc(CC#[NH+])n1: N, 806
C[OH+]c1nccc(CC#N)n1: O, 758